## Heats of reaction (calculated, gas phase, 298.15 K, from a machine-learned potential, ±4 kJ/mol)

| reaction | ΔH (kJ/mol) |
| --- | --- |
| CCc1cccc(S(=O)(=O)NCC(C)(C)C)c1 + ClCl -> CC(Cl)c1cccc(S(=O)(=O)NCC(C)(C)C)c1 + Cl | -125.5 |